Conformers of CC(=O)Nc1ccc(Cc2ccccc2)o1 (computed, gas phase, atoms numbered as in the SMILES, hydrogens last, ±0.4 kJ/mol)

conformer  shape                                                                       energy above the lowest (kJ/mol)
1          C1-C2-N4-C5 180°; C2-N4-C5-C6 -1°; C7-C8-C9-C10 0°; C8-C9-C10-C11 88°       0.0
2          C1-C2-N4-C5 179°; C2-N4-C5-C6 -2°; C7-C8-C9-C10 -113°; C8-C9-C10-C11 -134°  0.3
3          C1-C2-N4-C5 -178°; C2-N4-C5-C6 0°; C7-C8-C9-C10 -114°; C8-C9-C10-C11 -148°  0.5
4          C1-C2-N4-C5 -180°; C2-N4-C5-C6 1°; C7-C8-C9-C10 -114°; C8-C9-C10-C11 65°    0.7